Deprotonation enthalpies of O=C1OC(Cl)CC1CO, computed (gas phase, 298.15 K, ±0.5 kcal/mol):

ion formed	atom	deprotonation enthalpy (kcal/mol)
O=C1OC(Cl)C[C-]1CO	C	351.7
O=C1OC(Cl)CC1C[O-]	O	358.0